## Calculated conformers (gas phase, atoms numbered as in the SMILES, hydrogens last, ±0.4 kJ/mol)

### FC(F)(F)OC(OC(F)(F)F)C1CC1

conformer: shape | ΔE (kJ/mol)
1: F1-C2-O5-C6 177°; C2-O5-C6-O7 -127°; O5-C6-O7-C8 79°; C6-O7-C8-F9 50°; O5-C6-C12-C13 -158° | 0.00
2: F1-C2-O5-C6 64°; C2-O5-C6-O7 91°; O5-C6-O7-C8 76°; C6-O7-C8-F9 -48°; O5-C6-C12-C13 -27° | 2.78
3: F1-C2-O5-C6 63°; C2-O5-C6-O7 88°; O5-C6-O7-C8 80°; C6-O7-C8-F9 -44°; O5-C6-C12-C13 159° | 3.64

### FC(F)(F)O[C@@H](Oc1cccc2ccccc12)C(F)(F)F

1: F1-C2-O5-C6 -56°; C2-O5-C6-O7 125°; O5-C6-O7-C8 -77°; C6-O7-C8-C9 98°; O5-C6-C18-F19 -62° | 0.00
2: F1-C2-O5-C6 -178°; C2-O5-C6-O7 119°; O5-C6-O7-C8 -86°; C6-O7-C8-C9 -73°; O5-C6-C18-F19 60° | 0.49
3: F1-C2-O5-C6 -55°; C2-O5-C6-O7 97°; O5-C6-O7-C8 -116°; C6-O7-C8-C9 -51°; O5-C6-C18-F19 -61° | 0.85
4: F1-C2-O5-C6 172°; C2-O5-C6-O7 83°; O5-C6-O7-C8 -130°; C6-O7-C8-C9 43°; O5-C6-C18-F19 -60° | 4.15

### FC(F)(F)O[C@@H](c1ccnnc1)c1nn[nH]n1

1: F1-C2-O5-C6 179°; C2-O5-C6-C7 154°; O5-C6-C7-C8 35°; O5-C6-C13-N14 -55° | 0.00
2: F1-C2-O5-C6 60°; C2-O5-C6-C7 156°; O5-C6-C7-C8 16°; O5-C6-C13-N14 130° | 0.10
3: F1-C2-O5-C6 178°; C2-O5-C6-C7 154°; O5-C6-C7-C8 -140°; O5-C6-C13-N14 132° | 2.01
4: F1-C2-O5-C6 -56°; C2-O5-C6-C7 92°; O5-C6-C7-C8 -131°; O5-C6-C13-N14 -68° | 3.39

### FC(F)(F)O[C@@H](c1cnc2ccoc2n1)c1n[nH]c2ccncc12

1: F1-C2-O5-C6 61°; C2-O5-C6-C7 152°; O5-C6-C7-C8 -118°; O5-C6-C16-N17 132° | 0.00
2: F1-C2-O5-C6 62°; C2-O5-C6-C7 154°; O5-C6-C7-C8 4°; O5-C6-C16-N17 120° | 0.50
3: F1-C2-O5-C6 -176°; C2-O5-C6-C7 155°; O5-C6-C7-C8 -1°; O5-C6-C16-N17 121° | 0.54
4: F1-C2-O5-C6 56°; C2-O5-C6-C7 146°; O5-C6-C7-C8 60°; O5-C6-C16-N17 150° | 4.52